Geometry, computed (isolated molecules, Å, at the energy minimum)

54
C16H30N2O5S
S 0.484 2.978 0.041
H 4.720 1.296 -0.109
H 1.622 3.259 -2.065
H -0.423 0.386 4.910
N -0.104 0.243 1.851
C -0.866 3.881 -0.745
H 1.043 -3.708 0.175
C 0.656 1.621 -2.354
H 0.908 0.681 -2.845
C 0.248 0.824 4.174
H -0.146 1.786 3.855
O -1.779 0.977 -0.137
C 1.881 0.704 -0.262
C -0.749 -1.885 0.733
C 4.185 1.596 -1.012
C 0.095 -3.896 -0.326
C 1.430 -0.692 0.175
H -2.982 0.083 -1.575
H 2.201 1.276 0.612
C -0.023 -0.520 0.608
N -0.617 -2.643 -0.518
H -0.186 -2.416 1.506
H -0.793 4.896 -0.360
O 3.074 -0.198 -2.118
C -2.738 1.068 -1.173
H -0.478 -4.620 0.269
C -1.831 -2.865 -1.285
O 0.988 -1.226 3.192
H 0.309 -4.341 -1.297
H -2.137 -3.358 2.396
H 1.215 0.967 4.650
C 0.593 1.382 -0.846
H -2.189 -1.075 2.110
H -3.632 1.504 -0.735
H -0.577 1.131 1.814
H -1.830 3.462 -0.477
C 3.052 0.635 -1.239
O -2.672 -3.046 1.663
C -2.171 -1.774 1.273
H -0.329 1.936 -2.714
H -2.397 1.706 -1.992
H -2.865 -1.398 0.525
H 3.801 2.601 -0.844
H -1.554 -3.357 -2.217
C -0.555 0.379 -0.510
H 1.461 -1.364 -0.681
H -0.696 -0.266 -1.384
H -0.751 3.915 -1.826
O 1.647 2.552 -2.722
C 0.421 -0.153 3.035
H -2.303 -1.920 -1.547
H 4.862 1.583 -1.860
H -2.568 -3.489 -0.766
H 2.044 -1.098 0.975
SMILES: CO[C@@H]1[C@@](NC(C)=O)([C@@H](CO)N(C)C)C[C@@H](C(C)=O)[C@]1(CO)SC

54
C16H30N2O5S
N 2.155 0.620 -0.032
O -0.349 1.390 3.753
O 1.303 -1.513 1.152
H -2.278 -1.776 -2.483
H -0.901 1.432 -3.198
C -3.144 2.135 2.276
C -1.194 -1.774 -2.366
C 0.359 0.643 2.784
H 1.019 0.650 -2.448
H -2.560 -1.743 0.469
C 0.246 -0.727 0.642
C 4.311 1.718 -0.188
C 0.654 -0.176 -1.837
H -0.462 -1.363 0.110
C -1.162 0.386 -3.345
H -0.750 -2.249 -3.249
H 1.249 -2.259 -1.635
C 1.575 -1.345 -2.140
H -0.961 -2.389 -1.498
H 0.685 -3.313 0.323
C -2.974 -1.433 1.427
C 0.769 0.322 -0.372
H -2.040 0.662 0.280
C -1.825 2.335 1.576
C -0.129 1.554 -0.135
H -3.360 2.999 2.896
C -1.230 1.136 0.841
H 2.630 -0.052 0.547
N -0.763 -0.396 -2.180
H 0.256 -3.078 2.034
H -0.682 0.034 -4.266
H 0.453 2.359 0.304
C 1.018 -2.897 1.278
H 4.520 2.756 0.057
H -0.958 0.793 4.197
H 1.055 1.337 2.315
H -3.926 2.032 1.519
H -3.136 1.225 2.874
O 1.572 -1.526 -3.552
H 1.947 -3.381 1.569
H -3.634 -0.581 1.286
S -1.675 -1.079 2.623
H -0.549 1.939 -1.059
O -1.301 3.424 1.519
C 2.869 1.612 -0.625
O 2.391 2.368 -1.454
H 0.939 -0.161 3.244
H 4.547 1.088 0.667
H 4.948 1.440 -1.026
H -3.544 -2.260 1.844
H -2.243 0.318 -3.467
H 2.239 -2.178 -3.776
H 2.579 -1.107 -1.785
C -0.558 0.047 1.709
SMILES: CO[C@@H]1[C@@](NC(C)=O)([C@@H](CO)N(C)C)C[C@H](C(C)=O)[C@@]1(CO)SC

54
C16H30N2O5S
H -1.301 -2.189 0.165
H -0.177 2.436 -3.696
C -0.094 -0.478 0.662
H -1.791 -0.975 1.819
C 3.716 -0.473 0.672
H -1.794 2.960 -0.878
H 0.099 1.317 4.080
H 0.721 -2.769 2.355
H 0.273 -3.672 -3.447
H 4.441 -0.860 1.381
H -0.525 0.156 -4.225
H 0.844 -0.876 3.317
C 0.632 2.427 -2.970
N 1.330 -0.147 0.753
H 1.588 0.719 0.308
C -1.215 2.852 0.044
H 0.376 3.025 -2.103
H -3.212 0.363 2.810
O -1.435 -0.061 -3.984
C -2.397 0.893 3.300
N -1.220 0.886 2.450
C -0.319 -1.798 -0.096
H -1.818 1.455 -2.624
H 0.199 -2.119 -4.256
H -0.736 -1.147 4.047
H 3.757 0.615 0.651
O 2.208 -2.109 1.522
H 1.522 2.839 -3.442
C -0.425 0.051 -1.753
O -0.218 1.856 -0.088
C -0.158 -1.270 3.130
H 0.742 1.617 2.452
C -0.845 -0.467 2.024
H -0.696 3.787 0.243
C -0.152 1.659 3.066
H 3.955 -0.852 -0.321
H -1.791 0.534 -0.147
H -1.879 2.614 0.875
C 2.350 -0.995 1.028
H -0.471 2.700 3.138
H -2.492 -0.136 -2.269
C -1.612 0.380 -2.657
H -2.235 0.439 4.288
O 2.061 -2.032 -1.700
H 1.780 -2.941 -4.043
C -0.707 0.554 -0.308
S 1.106 0.753 -2.488
H 0.416 -2.545 0.183
H -1.120 -1.953 -2.111
C -0.267 -1.496 -1.607
H -2.709 1.926 3.462
C 0.811 -2.734 -3.599
O -0.106 -2.650 2.845
C 0.988 -2.072 -2.261
SMILES: CO[C@@H]1[C@@](NC(C)=O)([C@@H](CO)N(C)C)C[C@H](C(C)=O)[C@]1(CO)SC

54
C16H30N2O5S
H -0.338 -1.658 0.533
H 1.573 1.047 2.197
H 0.913 -2.212 2.658
C -1.340 1.324 0.854
H -1.323 1.626 -1.315
H 1.853 -3.043 -2.281
C -1.270 0.830 -0.579
N 1.171 1.051 -0.616
N 1.504 -0.941 -2.456
H 1.177 -1.743 -4.411
H -0.806 1.019 3.649
O 1.416 -0.836 1.177
H 1.492 -2.908 1.132
H 2.793 3.471 -2.054
C -0.103 0.542 2.969
H 3.427 1.859 -2.391
H -0.123 -2.789 -1.200
H 2.666 -0.805 -4.175
H 2.633 -2.078 2.216
H -3.774 0.399 2.962
H -3.740 3.153 2.599
H -1.621 -1.864 -1.361
C 2.232 -2.074 -1.926
S -2.098 -1.140 2.108
H 1.997 0.679 -0.174
H 2.204 -2.061 -0.837
C 2.833 2.448 -1.692
O 0.916 1.491 2.740
C 1.438 1.874 -1.678
O 0.624 2.143 -2.542
H -1.376 -3.378 -3.074
H 0.284 -0.344 3.475
C -2.697 1.880 1.228
C -0.653 -2.066 -1.828
H -2.090 2.701 3.128
C 1.611 -0.873 -3.907
H -2.595 -0.061 4.229
C 0.142 -0.774 -1.961
O -3.712 1.501 0.684
H -2.299 3.869 1.844
C -3.161 -0.400 3.365
H 1.112 0.028 -4.259
H -0.372 -0.176 -2.714
H -2.093 0.137 -0.759
H -0.597 2.110 1.005
C 0.093 -0.667 0.691
C 1.616 -2.080 1.835
H 3.275 -1.995 -2.232
C -0.836 0.118 1.694
H 3.310 2.419 -0.714
C -2.720 2.961 2.278
H -3.814 -1.211 3.682
C 0.072 0.097 -0.658
O -0.824 -2.596 -3.136
SMILES: CO[C@@H]1[C@@](NC(C)=O)([C@H](CO)N(C)C)C[C@@H](C(C)=O)[C@@]1(CO)SC

18
C6H9OPS
H 1.474 -1.473 -1.074
H 0.654 3.605 -1.195
C -2.049 1.601 -0.576
H -2.887 2.250 -0.761
H 1.519 -3.036 -0.229
H 0.136 -2.628 -1.247
S -0.124 2.999 -2.102
P 0.020 -1.519 0.910
H 2.109 -1.493 2.130
C -0.783 1.793 -1.034
C 1.459 -0.718 1.725
C -2.014 0.396 0.187
H 2.026 -0.101 1.030
C -0.731 -0.064 0.148
H -2.827 -0.077 0.709
H 1.110 -0.101 2.552
C 0.874 -2.221 -0.558
O 0.034 0.787 -0.613
SMILES: CP(C)c1ccc(S)o1

28
C13H13NO
C -1.083 -0.781 0.600
H -0.591 -1.883 3.061
H 1.511 2.106 0.280
N -0.234 0.224 0.562
C -2.017 -0.849 1.785
H -3.491 0.494 0.917
C 2.412 1.523 -1.578
C 1.558 -0.474 -2.620
H -0.309 -2.440 -2.270
C -1.222 -0.995 3.080
C -2.909 0.389 1.832
H -1.895 -1.070 3.933
H 1.557 -1.202 -3.421
C 3.348 2.665 -1.588
C -1.139 -1.771 -0.415
H -1.858 -2.574 -0.331
C 2.428 0.579 -2.636
H -0.580 -0.126 3.217
H -3.599 0.328 2.674
H 3.137 0.720 -3.440
H -2.295 1.281 1.949
C -0.287 -1.697 -1.483
C 0.619 0.310 -0.495
H 3.264 3.344 -0.722
H -2.646 -1.732 1.656
C 0.636 -0.631 -1.552
C 1.530 1.392 -0.533
O 4.159 2.871 -2.463
SMILES: CC(C)c1ccc2ccc(C=O)cc2n1